## Electron affinities of radicals (computed, gas phase, 298.15 K, ±2 kJ/mol)

radical	anion	electron affinity (kJ/mol)
CC(=O)N1CCC(C[NH])C1	CC(=O)N1CCC(C[NH-])C1	117
[CH2]C(=O)N1CCC(C2CC2)C1	[CH2-]C(=O)N1CCC(C2CC2)C1	144
[CH2]C(=O)N1CCC(C(C)C)C1	[CH2-]C(=O)N1CCC(C(C)C)C1	146
[CH2]C(=O)N1CCC(CN)C1	[CH2-]C(=O)N1CCC(CN)C1	150
[CH2]C(=O)N1CCC(F)C1	[CH2-]C(=O)N1CCC(F)C1	159
[CH2]C(=O)N1CCC(Cc2ccccc2)C1	[CH2-]C(=O)N1CCC(Cc2ccccc2)C1	167
[CH2]C(=O)N1CCC(C(F)(F)F)C1	[CH2-]C(=O)N1CCC(C(F)(F)F)C1	174
CC(=O)N1CC[C](C(N)=O)C1	CC(=O)N1CC[C-](C(N)=O)C1	175
[CH2]C(=O)N1CCC(CO)C1	[CH2-]C(=O)N1CCC(CO)C1	176
[CH2]C(=O)N1CCC(C(N)=O)C1	[CH2-]C(=O)N1CCC(C(N)=O)C1	209
CC(=O)N1CCC(C[O])C1	CC(=O)N1CCC(C[O-])C1	228
CC(=O)N1CCC(C([NH])=O)C1	CC(=O)N1CCC(C([NH-])=O)C1	318